**Isomers of C15H17N (calculated, gas phase, 298.15 K, machine-learned potential, ±0.3 kcal/mol)**

| isomer | ΔH relative to the lowest isomer listed (kcal/mol) |
| --- | --- |
| C=C(C)/C=C/C=C\C=C/c1ccc(N)cc1 | 4.0 |
| C=C(C)/C=C/C=C/C=C\c1ccc(N)cc1 | 2.5 |
| C=C(C)/C=C/C=C\C=C\c1ccc(N)cc1 | 1.4 |
| C=C(C)/C=C/C=C/C=C/c1ccc(N)cc1 | 0.0 |